Proton affinities (calculated, gas phase, 298.15 K, from a machine-learned potential, ±0.4 kcal/mol)

COC1CC1CC(C)=O

ion formed: atom, proton affinity (kcal/mol)
COC1CC1CC(C)=[OH+]: O, 216.1

CC(=O)CC(C)CS

CC(=[OH+])CC(C)CS: O, 208.1

CP(C)C1=CCC1

C[PH+](C)C1=CCC1: P, 229.4

ONc1ncns1

ONc1nc[nH+]s1: N, 210.8
ONc1[nH+]cns1: N, 210.6
O[NH2+]c1ncns1: N, 186.4

CCC(C)(C)SC

CCC(C)(C)[SH+]C: S, 207.6

COC(C)(F)OC

COC(C)(F)[OH+]C: O, 189.5

NC1C=C1

[NH3+]C1C=C1: N, 220.2

NCCC(N)CC(=O)O

NC(CC[NH3+])CC(=O)O: N, 236.0
NCCC([NH3+])CC(=O)O: N, 234.3

NCC(=O)C1CO1

[NH3+]CC(=O)C1CO1: N, 216.4

O=C=C(CF)C(F)(F)F

[OH+]=C=C(CF)C(F)(F)F: O, 143.9

CSCC(=O)CCCO

CSCC(=[OH+])CCCO: O, 209.1
C[SH+]CC(=O)CCCO: S, 205.2